Distorted molecules: calculated positions (Å), displacements from the relaxed shape (Å), forces (eV/Å, ±0.009) and work on the way back, half of force times distance (eV); atoms in the order of the SMILES, hydrogens last

# CC#C[C@@H](Br)CCOC

C1: at (1.95, -4.01, 0.33); moved by (0.00, 0.00, 0.00); force (-0.01, 0.02, 0.01); work (0.00)
C2: at (1.24, -2.74, 0.43); moved by (0.00, 0.00, 0.00); force (0.02, -0.06, 0.00); work (0.00)
C3: at (0.64, -1.70, 0.53); moved by (0.00, 0.00, 0.00); force (-0.02, 0.03, 0.00); work (0.00)
C4: at (-0.07, -0.44, 0.61); moved by (0.00, 0.00, 0.00); force (-0.02, 0.02, 0.01); work (0.00)
Br5: at (-0.15, 0.13, 2.50); moved by (0.00, 0.00, 0.00); force (0.00, -0.01, -0.01); work (0.00)
C6: at (0.58, 0.65, -0.24); moved by (0.00, 0.00, 0.00); force (0.02, -0.01, 0.00); work (0.00)
C7: at (-0.22, 1.93, -0.27); moved by (0.00, 0.00, 0.00); force (0.05, -0.02, 0.01); work (0.00)
O8: at (-1.50, 1.64, -0.77); moved by (0.00, 0.00, 0.00); force (-0.14, 0.19, 0.06); work (0.00)
C9: at (-2.33, 2.78, -0.76); moved by (0.00, 0.00, 0.00); force (-0.18, 0.64, 2.09); work (0.00)
H10: at (2.67, -3.99, -0.49); moved by (0.00, 0.00, 0.00); force (0.01, 0.00, -0.01); work (0.00)
H11: at (1.25, -4.83, 0.15); moved by (0.00, 0.00, 0.00); force (-0.01, -0.01, 0.00); work (0.00)
H12: at (2.49, -4.22, 1.25); moved by (0.00, 0.00, 0.00); force (0.00, 0.00, 0.00); work (0.00)
H13: at (-1.11, -0.56, 0.33); moved by (0.00, 0.00, 0.00); force (0.01, 0.00, 0.00); work (0.00)
H14: at (0.67, 0.26, -1.25); moved by (0.00, 0.00, 0.00); force (0.00, 0.00, -0.01); work (0.00)
H15: at (1.59, 0.85, 0.13); moved by (0.00, 0.00, 0.00); force (-0.01, 0.00, -0.01); work (0.00)
H16: at (-0.30, 2.37, 0.74); moved by (0.00, 0.00, 0.00); force (-0.02, 0.01, -0.01); work (0.00)
H17: at (0.28, 2.67, -0.91); moved by (0.00, 0.00, 0.00); force (-0.01, 0.00, 0.01); work (0.00)
H18: at (-2.48, 3.20, 0.35); moved by (-0.01, 0.04, 0.10); force (0.30, -0.86, -2.37); work (0.14)
H19: at (-1.91, 3.57, -1.39); moved by (0.00, 0.00, 0.00); force (0.00, 0.03, 0.12); work (0.00)
H20: at (-3.30, 2.48, -1.17); moved by (0.00, 0.00, 0.00); force (-0.01, 0.02, 0.10); work (0.00)

Sum of the work: 0.14 eV. Energy above the relaxed shape: 0.15 eV

# C=CC[C@@H]1C[C@@H]1/C=C\CCl

C1: at (3.03, 0.72, 1.49); moved by (0.10, 0.00, -0.03); force (-5.90, 2.05, -1.93); work (0.27)
C2: at (1.85, 0.58, 0.66); moved by (-0.02, 0.04, -0.06); force (5.08, -1.58, 2.50); work (0.16)
C3: at (1.76, -0.68, -0.20); moved by (0.07, -0.03, -0.03); force (-4.59, 3.74, -1.07); work (0.20)
C4: at (0.44, -1.42, 0.16); moved by (0.00, 0.00, -0.02); force (1.04, -0.60, 1.58); work (0.02)
C5: at (-0.32, -2.19, -0.87); moved by (-0.01, 0.02, -0.02); force (0.13, -2.33, 0.64); work (0.03)
C6: at (-0.95, -1.03, -0.32); moved by (-0.02, -0.09, -0.02); force (-0.60, 4.20, -0.22); work (0.18)
C7: at (-1.06, 0.25, -1.23); moved by (-0.03, 0.01, -0.07); force (1.08, -4.46, 2.32); work (0.12)
C8: at (-1.72, 1.31, -0.93); moved by (0.04, -0.03, 0.01); force (-2.52, 5.26, -0.40); work (0.13)
C9: at (-2.57, 1.61, 0.28); moved by (0.04, 0.04, 0.01); force (-0.03, -2.54, 1.35); work (0.04)
Cl10: at (-1.75, 2.76, 1.42); moved by (0.07, -0.01, 0.07); force (-0.17, -0.06, -0.45); work (0.02)
H11: at (3.78, 0.00, 1.55); moved by (0.05, 0.01, 0.00); force (1.12, -1.00, -0.02); work (-0.02)
H12: at (2.98, 1.60, 2.13); moved by (-0.03, 0.02, -0.02); force (0.68, -0.56, -0.19); work (0.01)
H13: at (1.06, 1.30, 0.70); moved by (-0.01, 0.03, -0.02); force (-0.18, 0.14, -0.10); work (0.00)
H14: at (2.58, -1.27, -0.10); moved by (0.02, 0.04, 0.00); force (2.15, -1.56, 0.11); work (0.01)
H15: at (1.65, -0.22, -1.25); moved by (0.02, 0.10, -0.04); force (0.36, -1.29, 1.01); work (0.08)
H16: at (0.45, -1.85, 1.22); moved by (0.01, -0.02, 0.04); force (-0.06, 0.60, -1.65); work (0.04)
H17: at (0.07, -2.11, -1.83); moved by (0.02, 0.04, 0.04); force (0.46, 0.06, -1.59); work (0.03)
H18: at (-0.73, -3.17, -0.63); moved by (0.02, -0.02, -0.06); force (0.13, -0.03, 0.00); work (0.00)
H19: at (-1.73, -1.10, 0.44); moved by (-0.01, -0.02, 0.02); force (0.15, -0.24, -0.34); work (0.00)
H20: at (-0.46, 0.24, -2.08); moved by (-0.02, 0.01, -0.01); force (0.75, -0.10, -1.48); work (0.00)
H21: at (-1.73, 2.20, -1.66); moved by (0.00, 0.05, -0.01); force (0.28, -1.53, 1.15); work (0.04)
H22: at (-3.56, 2.01, 0.04); moved by (0.01, 0.02, 0.03); force (0.51, 0.09, 0.01); work (0.00)
H23: at (-2.72, 0.66, 0.93); moved by (0.03, -0.01, 0.07); force (0.15, 1.74, -1.24); work (0.05)

Sum of the work: 1.40 eV. Energy above the relaxed shape: 1.47 eV

# CP(C)[C@@H](F)CC#N

C1: at (-1.86, -1.22, -0.70); moved by (0.01, 0.01, 0.02); force (2.17, -0.80, -1.09); work (0.00)
P2: at (-0.82, 0.27, -0.83); moved by (0.06, -0.04, -0.01); force (-1.59, 1.40, 1.55); work (0.08)
C3: at (0.53, -0.32, -1.75); moved by (0.01, -0.04, 0.09); force (0.05, -0.29, -3.44); work (0.15)
C4: at (-0.02, 0.25, 0.86); moved by (0.07, 0.03, 0.00); force (-3.52, -1.53, 1.47); work (0.15)
F5: at (0.48, -1.03, 1.09); moved by (-0.05, -0.02, 0.00); force (0.76, -0.12, 0.11); work (0.02)
C6: at (0.96, 1.29, 1.10); moved by (0.01, -0.02, 0.05); force (1.46, 1.77, -2.38); work (0.07)
C7: at (1.52, 1.41, 2.38); moved by (0.06, 0.06, -0.04); force (0.71, -0.33, 3.84); work (0.07)
N8: at (1.86, 1.46, 3.50); moved by (0.01, 0.08, -0.01); force (-0.30, 0.03, -1.70); work (-0.01)
H9: at (-1.28, -2.12, -0.45); moved by (-0.02, -0.03, -0.02); force (-0.11, 0.32, 0.23); work (0.01)
H10: at (-2.66, -1.11, -0.05); moved by (0.02, -0.01, -0.05); force (-1.51, 0.33, 1.33); work (0.05)
H11: at (-2.24, -1.41, -1.69); moved by (0.07, 0.01, 0.00); force (-0.37, 0.06, -0.51); work (0.01)
H12: at (1.01, -1.19, -1.40); moved by (0.04, 0.00, 0.03); force (0.58, -1.08, 0.49); work (-0.02)
H13: at (1.24, 0.45, -1.98); moved by (-0.04, -0.04, -0.05); force (0.58, 0.56, 0.27); work (0.03)
H14: at (0.11, -0.52, -2.79); moved by (-0.03, -0.03, 0.05); force (0.42, -0.12, 1.17); work (-0.02)
H15: at (-0.85, 0.34, 1.66); moved by (0.03, 0.02, 0.05); force (0.97, 0.08, -1.31); work (0.02)
H16: at (1.80, 1.20, 0.39); moved by (0.02, 0.05, 0.02); force (-0.20, -0.03, 0.05); work (0.00)
H17: at (0.51, 2.27, 0.86); moved by (0.00, -0.01, 0.05); force (-0.11, -0.26, -0.07); work (0.00)

Sum of the work: 0.60 eV. Energy above the relaxed shape: 0.61 eV

# C=C/C=C(/CCl)C(=O)CN

C1: at (-0.21, 2.70, 2.47); moved by (-0.01, -0.01, 0.00); force (1.78, -3.06, 0.25); work (-0.01)
C2: at (-0.25, 1.87, 1.39); moved by (0.06, -0.03, -0.02); force (-1.50, 2.35, 0.96); work (0.09)
C3: at (0.22, 0.57, 1.47); moved by (-0.01, 0.01, 0.02); force (1.61, -3.06, -0.60); work (0.03)
C4: at (0.19, -0.39, 0.46); moved by (-0.03, 0.00, -0.02); force (2.02, -0.45, 4.07); work (0.07)
C5: at (0.90, -1.76, 0.75); moved by (0.00, -0.07, 0.01); force (0.11, 2.81, -1.41); work (0.11)
Cl6: at (-0.20, -3.04, 0.90); moved by (0.09, 0.00, 0.07); force (-1.35, -1.54, 0.16); work (0.06)
C7: at (-0.40, -0.12, -0.78); moved by (0.02, 0.06, 0.07); force (2.02, -4.93, -3.23); work (0.24)
O8: at (-1.22, 0.67, -0.99); moved by (0.08, 0.02, 0.04); force (-4.09, 4.49, -0.76); work (0.13)
C9: at (0.03, -1.04, -2.00); moved by (-0.07, -0.03, 0.02); force (2.78, 2.26, -0.36); work (0.13)
N10: at (-0.53, -0.74, -3.34); moved by (0.03, 0.03, -0.06); force (-2.26, -4.21, 2.28); work (0.17)
H11: at (0.30, 2.38, 3.39); moved by (0.01, -0.01, 0.01); force (-0.37, 0.20, -0.54); work (0.01)
H12: at (-0.59, 3.64, 2.45); moved by (0.01, -0.08, 0.01); force (-1.08, 2.47, -0.12); work (0.10)
H13: at (-0.84, 2.20, 0.55); moved by (-0.02, -0.02, 0.04); force (0.28, -0.10, -0.25); work (0.01)
H14: at (0.78, 0.29, 2.39); moved by (0.04, -0.01, 0.01); force (-0.57, 0.25, -0.64); work (0.02)
H15: at (1.43, -1.64, 1.65); moved by (0.01, 0.04, -0.04); force (0.60, 0.01, 1.01); work (0.02)
H16: at (1.62, -2.00, -0.03); moved by (0.02, -0.03, 0.02); force (-0.07, 0.07, -0.03); work (0.00)
H17: at (-0.04, -2.07, -1.74); moved by (-0.06, -0.01, 0.02); force (-0.23, -0.73, -0.04); work (-0.01)
H18: at (1.12, -0.80, -2.14); moved by (-0.05, 0.00, -0.02); force (-0.72, -0.55, 0.54); work (-0.01)
H19: at (-0.61, 0.22, -3.43); moved by (0.01, 0.00, 0.02); force (-0.39, 2.64, -0.20); work (0.00)
H20: at (-1.51, -1.12, -3.19); moved by (0.01, -0.04, 0.03); force (1.44, 1.09, -1.11); work (0.03)

Sum of the work: 1.18 eV. Energy above the relaxed shape: 1.17 eV

# CP(C)c1ccc(CCO)o1

C1: at (0.98, 2.46, 1.29); moved by (-0.08, -0.12, -0.06); force (6.19, 5.46, -5.46); work (0.41)
P2: at (1.19, 1.06, 2.06); moved by (-0.08, 0.14, -0.05); force (1.72, -8.27, 2.08); work (0.70)
C3: at (2.62, 0.08, 1.02); moved by (-0.01, -0.20, -0.03); force (2.89, 20.48, 6.09); work (2.15)
C4: at (-0.16, 0.05, 1.34); moved by (-0.03, -0.01, -0.02); force (1.16, 0.98, -0.02); work (0.02)
C5: at (-1.07, -0.70, 2.03); moved by (0.06, -0.03, 0.11); force (0.62, 2.37, -6.47); work (0.37)
C6: at (-1.97, -0.93, 0.96); moved by (0.00, 0.19, 0.10); force (-5.28, -6.64, -0.29); work (0.65)
C7: at (-1.45, -0.75, -0.29); moved by (-0.01, -0.12, 0.00); force (-2.57, 1.90, 3.82); work (0.10)
C8: at (-1.93, -0.66, -1.62); moved by (-0.12, 0.09, 0.10); force (0.46, -4.19, -3.41); work (0.39)
C9: at (-0.71, -1.28, -2.42); moved by (0.00, 0.13, 0.14); force (-2.63, -5.58, -2.66); work (0.55)
O10: at (0.43, -0.61, -2.60); moved by (0.01, -0.03, 0.11); force (-1.97, -4.41, -13.11); work (0.66)
O11: at (-0.45, 0.08, -0.11); moved by (-0.13, -0.01, -0.10); force (3.89, 0.86, 3.24); work (0.42)
H12: at (1.06, 2.54, 0.14); moved by (0.09, 0.02, -0.12); force (-0.92, -0.25, 1.70); work (0.15)
H13: at (2.06, 3.09, 1.56); moved by (0.14, -0.10, -0.04); force (-3.15, -1.19, -0.30); work (0.16)
H14: at (0.18, 2.83, 1.78); moved by (0.01, -0.22, 0.02); force (-2.70, 2.31, 0.93); work (0.26)
H15: at (2.65, -0.75, 1.14); moved by (-0.13, 0.03, -0.10); force (1.04, -18.08, 2.94); work (0.49)
H16: at (3.70, 0.90, 1.33); moved by (0.15, 0.09, 0.03); force (-2.93, -3.15, -0.87); work (0.37)
H17: at (2.34, 0.45, 0.21); moved by (-0.09, 0.02, 0.23); force (-2.01, 2.44, -7.80); work (0.78)
H18: at (-1.27, -0.83, 2.98); moved by (-0.03, 0.04, 0.00); force (-0.31, -0.48, 4.12); work (0.00)
H19: at (-2.95, -1.72, 1.11); moved by (-0.09, 0.01, 0.17); force (2.63, 2.44, -0.42); work (0.14)
H20: at (-2.76, -1.42, -1.92); moved by (-0.04, -0.07, -0.14); force (1.00, 1.85, 0.92); work (0.15)
H21: at (-2.01, 0.34, -1.98); moved by (0.01, 0.11, 0.16); force (-0.73, 0.94, -0.23); work (-0.03)
H22: at (-0.29, -2.30, -2.00); moved by (0.15, 0.07, 0.11); force (-1.88, 1.29, -0.09); work (0.10)
H23: at (-1.21, -1.73, -3.57); moved by (-0.12, -0.13, -0.01); force (1.71, 1.77, 2.98); work (0.23)
H24: at (0.62, -0.22, -1.92); moved by (-0.08, 0.08, -0.09); force (3.75, 7.13, 12.31); work (0.42)

Sum of the work: 9.65 eV. Energy above the relaxed shape: 9.60 eV